Isomers (computed, isolated molecules, 298.15 K, ±0.6 kcal/mol):

**C12H11NO2**

isomer,enthalpy above the lowest of these (kcal/mol)
COC(=O)C/C=C/c1cccc(C#N)c1,2.2
COC(=O)c1cccc(/C=C/CC#N)c1,1.0
CC(=O)OC/C=C/c1cccc(C#N)c1,0.0

**C8H14O2**

isomer,enthalpy above the lowest of these (kcal/mol)
COC(=O)C[C@@H](C)C1CC1,11.7
CO[C@@H]1CC[C@H](C(C)=O)C1,8.9
CC(=O)O/C=C(\C)C(C)C,0.0